# Isomers of C10H14O2 (computed, gas phase, 298.15 K, machine-learned potential, ±0.2 kcal/mol)

| isomer | relative enthalpy (kcal/mol) |
| --- | --- |
| C#CC[C@H]1CC[C@@H](OC(C)=O)C1 | 0.0 |
| C#CC[C@H]1CC[C@H](OC(C)=O)C1 | 0.0 |